# Enthalpies of isomers (calculated, isolated molecules, 298.15 K)

## C15H21N5O4 (±1 kcal/mol)

isomer: relative enthalpy (kcal/mol)
- CC(=O)N[C@@H]1CCCCN(C(=O)Nc2cncnc2C(=O)O)CC1: 0.0
- CC(=O)[C@@H]1C[C@@H](/N=C/c2cccnc2)[C@@](OCN(C)C)([N+](=O)[O-])N1: 123.2
- NN/C(=N/O)[C@@H]1OCCCC[C@@H]1NC(=O)c1ccc(C(N)=O)cc1: 69.1
- C#C[C@@H]1CC[C@@]1(/C=N/O)O/C(=N\O)n1cc(C)c(N(N)CCO)c1: 208.9

## C7H12O2 (±0.19 kcal/mol)

- CCC(=O)/C=C/COC: 0.0
- CCC(=O)/C=C\COC: 0.8

## C13H13N3O5S (±0.3 kcal/mol)

- O=C(Oc1ccsc1)[C@H]1CCCC[C@H]1C(=O)Oc1nnno1: 0.0
- O=C(Oc1ccsc1)[C@@H]1CCCC[C@H]1C(=O)Oc1nnno1: 0.9

## C9H10F2N2O (±0.6 kcal/mol)

- CC(=O)N(c1ccncc1C)C(F)F: 7.9
- CC(=O)Nc1ncccc1CC(F)F: 0.0
- CCNC(=O)c1ncccc1C(F)F: 5.8
- CNc1cc(C(F)F)ccc1C(N)=O: 0.4
- Nc1ccc(C[C@@H](N=O)C(F)F)cc1: 64.9
- CC(=O)N[C@@H]1Cc2c(C(F)F)c[nH]c21: 46.7
- ONc1ccc(C(F)F)c2c1NCC2: 51.0
- CNc1cccc(C(N)=O)c1C(F)F: 5.6